Computed positions (Å), relaxed positions (Å), forces (eV/Å, ±0.009) and work on the way back, half of force times distance (eV), distorted molecules. Atoms in the order of the SMILES, hydrogens last

**O=NO[C@@H]1C[C@@H](O)CO1**

16
positions, relaxed positions, forces, work
O -3.68 1.46 0.16 -3.73 1.46 0.22 -2.09 0.44 -0.92 0.02
N -2.72 1.28 0.75 -2.71 1.28 0.76 1.61 -0.31 0.92 0.01
O -1.62 1.01 -0.18 -1.68 0.97 -0.19 -2.63 0.23 -1.63 0.08
C -0.54 0.65 0.50 -0.48 0.64 0.52 3.68 0.23 -0.37 0.11
C 0.68 0.87 -0.47 0.69 0.82 -0.46 0.59 -1.90 2.86 0.06
C 1.23 -0.56 -0.61 1.28 -0.60 -0.58 0.29 -0.47 2.04 0.05
O 2.33 -0.82 0.25 2.37 -0.80 0.30 0.14 0.24 0.56 0.02
C 0.07 -1.47 -0.23 0.08 -1.45 -0.19 0.86 2.50 2.27 0.07
O -0.47 -0.66 0.90 -0.49 -0.71 0.90 -0.51 -2.01 -0.34 0.06
H -0.47 1.24 1.37 -0.45 1.24 1.42 0.20 0.68 1.27 0.03
H 0.33 1.12 -1.40 0.31 1.18 -1.41 -0.77 1.49 -2.22 0.06
H 1.44 1.52 0.00 1.43 1.51 -0.08 -0.33 -0.08 -0.69 0.03
H 1.64 -0.82 -1.53 1.65 -0.81 -1.58 0.42 -0.04 -2.00 0.05
H 2.02 -0.70 1.16 2.03 -0.76 1.20 0.04 -0.05 -0.21 0.00
H 0.35 -2.40 0.22 0.35 -2.43 0.18 -0.02 -0.32 -0.40 0.01
H -0.61 -1.46 -1.02 -0.64 -1.53 -1.01 -1.45 -0.61 -1.12 0.04

Sum of the work: 0.71 eV. Energy above the relaxed shape: 0.70 eV

**O=C(O)COS(=O)(=O)O**

13
positions, relaxed positions, forces, work
O 1.43 0.15 0.87 1.44 0.15 0.86 1.29 -0.01 -0.52 0.01
C 0.34 -0.03 1.31 0.33 -0.03 1.30 -1.56 0.23 0.05 0.01
O 0.00 0.23 2.56 0.01 0.19 2.58 0.12 -0.19 0.22 0.01
C -0.87 -0.49 0.50 -0.87 -0.51 0.53 0.34 -1.51 1.17 0.03
O -0.53 -0.91 -0.79 -0.54 -0.92 -0.79 -0.03 -0.49 0.59 0.00
S -0.14 0.20 -1.83 -0.16 0.20 -1.85 -0.46 -1.47 -2.27 0.03
O -0.59 -0.27 -3.08 -0.59 -0.26 -3.11 0.10 0.11 0.08 0.00
O -0.59 1.42 -1.32 -0.58 1.44 -1.31 -0.32 1.83 0.91 0.02
O 1.39 0.10 -1.86 1.39 0.11 -1.85 1.12 0.24 1.66 0.01
H 0.80 0.52 3.03 0.80 0.52 3.03 -0.16 0.02 -0.07 0.00
H -1.60 0.28 0.50 -1.62 0.29 0.51 -0.50 0.67 -0.06 0.01
H -1.32 -1.38 1.02 -1.29 -1.38 1.02 0.40 0.71 -0.47 0.01
H 1.70 0.20 -0.90 1.69 0.20 -0.92 -0.35 -0.13 -1.29 0.01

Sum of the work: 0.14 eV. Energy above the relaxed shape: 0.14 eV